# Conformers of [SiH3]/N=C\C=C\Oc1ccccc1, computed (isolated molecules, atoms numbered as in the SMILES, hydrogens last, ±0.4 kJ/mol)

| conformer | shape | energy above the lowest (kJ/mol) |
| --- | --- | --- |
| 1 | N2-C3-C4-C5 180°; C4-C5-O6-C7 1°; C5-O6-C7-C8 -92° | 0.0 |
| 2 | N2-C3-C4-C5 -179°; C4-C5-O6-C7 163°; C5-O6-C7-C8 149° | 1.1 |
| 3 | N2-C3-C4-C5 31°; C4-C5-O6-C7 166°; C5-O6-C7-C8 -33° | 13.9 |
| 4 | N2-C3-C4-C5 -31°; C4-C5-O6-C7 -5°; C5-O6-C7-C8 99° | 16.6 |
| 5 | N2-C3-C4-C5 33°; C4-C5-O6-C7 7°; C5-O6-C7-C8 81° | 16.6 |